## Bond strengths of COCC(O)C=CC(C)C (computed, isolated molecules, 298.15 K, from a machine-learned potential, ±2 kJ/mol)

bond: radicals formed; bond dissociation enthalpy (kJ/mol)
C-C: [CH2]OC + CC(C)C=C[CH]O; 297
C-C: C[CH]C=CC(O)COC + methyl radical ([CH3]); 312
C-H: COC[C](O)C=CC(C)C + hydrogen atom ([H]); 338
C-H: COCC(O)C=C[C](C)C + hydrogen atom ([H]); 348
C-O: methyl radical ([CH3]) + CC(C)C=CC(O)C[O]; 351
C-O: COC[CH]C=CC(C)C + hydroxyl radical ([OH]); 352
C-O: methoxy radical (C[O]) + [CH2]C(O)C=CC(C)C; 367
C-H: CO[CH]C(O)C=CC(C)C + hydrogen atom ([H]); 404
C-H: [CH2]OCC(O)C=CC(C)C + hydrogen atom ([H]); 405
C-C: COC[CH]O + [CH]=CC(C)C; 408
C-C: [CH]=CC(O)COC + isopropyl radical (C[CH]C); 418
C-H: [CH2]C(C)C=CC(O)COC + hydrogen atom ([H]); 427
O-H: COCC([O])C=CC(C)C + hydrogen atom ([H]); 449
C-H: COCC(O)C=[C]C(C)C + hydrogen atom ([H]); 455
C-H: COCC(O)[C]=CC(C)C + hydrogen atom ([H]); 461